Electron affinities of radicals, computed (gas phase, 298.15 K, machine-learned potential, ±2 kJ/mol):

| radical | anion | electron affinity (kJ/mol) |
| --- | --- | --- |
| [CH2]C(=O)Oc1ccc(C(C)C)cc1 | [CH2-]C(=O)Oc1ccc(C(C)C)cc1 | 207 |